Electron affinities of radicals (computed, gas phase, 298.15 K, machine-learned potential, ±0.02 eV)

radical: anion, electron affinity (eV)
C#Cc1cccc([NH])c1C#C: C#Cc1cccc([NH-])c1C#C, 2.134
C#Cc1cccc(NC([CH2])=O)c1N: C#Cc1cccc(NC([CH2-])=O)c1N, 2.155
C#Cc1cccc(NC(C)=O)c1[NH]: C#Cc1cccc(NC(C)=O)c1[NH-], 2.244
C#Cc1cccc([N]C(C)=O)c1N: C#Cc1cccc([N-]C(C)=O)c1N, 2.644
C#Cc1cccc(CN)c1[S]: C#Cc1cccc(CN)c1[S-], 2.765
[C]#Cc1cccc(N(C)C)c1N(C)C: [C-]#Cc1cccc(N(C)C)c1N(C)C, 3.013
[C]#Cc1c(N)cccc1C#C: [C-]#Cc1c(N)cccc1C#C, 3.167
[C]#Cc1cccc(N)c1C#C: [C-]#Cc1cccc(N)c1C#C, 3.203
[C]#Cc1cccc(NC(C)=O)c1N: [C-]#Cc1cccc(NC(C)=O)c1N, 3.313
[C]#Cc1cccc(Cc2ccccc2)c1N(C)C: [C-]#Cc1cccc(Cc2ccccc2)c1N(C)C, 3.317
C=Cc1c(C([O])=O)cccc1N(C)C: C=Cc1c(C(=O)[O-])cccc1N(C)C, 3.548
[C]#Cc1cccc(CN)c1S: [C-]#Cc1cccc(CN)c1S, 3.566